**Computed acidities (isolated molecules, 298.15 K, ±2 kJ/mol)**

**CC(=O)Oc1cccc(C=CCCO)c1**

ion formed	atom	deprotonation enthalpy (kJ/mol)
[CH2-]C(=O)Oc1cccc(C=CCCO)c1	C	1469
CC(=O)Oc1cccc(C=CCC[O-])c1	O	1542

**O=[N+]([O-])c1ccc(CCOO)cc1**

ion formed	atom	deprotonation enthalpy (kJ/mol)
O=[N+]([O-])c1ccc(CCO[O-])cc1	O	1479